## Computed isomers of C11H19N5O3 (isolated molecules, 298.15 K, from a machine-learned potential, ±0.3 kcal/mol)

{"isomer": "C/C(=C\\[C@H](CNCO)CC(=O)Nc1ncon1)CN", "enthalpy_above_the_lowest_of_these_kcal_per_mol": 0.0}
{"isomer": "C/C(=C/[C@H](CNCO)CC(=O)Nc1ncon1)CN", "enthalpy_above_the_lowest_of_these_kcal_per_mol": 0.2}